**Calculated conformers of C=C[C@@H](CC#N)N/C=C\c1ccc(Cl)cc1 (isolated molecules, atoms numbered as in the SMILES, hydrogens last, ±0.1 kcal/mol)**

| conformer | shape | energy above the lowest (kcal/mol) |
| --- | --- | --- |
| 1 | C1-C2-C3-C4 120°; C2-C3-C4-C5 66°; C2-C3-N7-C8 69°; C3-N7-C8-C9 -151°; C8-C9-C10-C11 -34° | 0.00 |
| 2 | C1-C2-C3-C4 2°; C2-C3-C4-C5 67°; C2-C3-N7-C8 165°; C3-N7-C8-C9 152°; C8-C9-C10-C11 34° | 0.67 |
| 3 | C1-C2-C3-C4 121°; C2-C3-C4-C5 64°; C2-C3-N7-C8 64°; C3-N7-C8-C9 -146°; C8-C9-C10-C11 -141° | 0.91 |
| 4 | C1-C2-C3-C4 112°; C2-C3-C4-C5 -65°; C2-C3-N7-C8 62°; C3-N7-C8-C9 152°; C8-C9-C10-C11 34° | 0.93 |
| 5 | C1-C2-C3-C4 -133°; C2-C3-C4-C5 -169°; C2-C3-N7-C8 161°; C3-N7-C8-C9 156°; C8-C9-C10-C11 -144° | 1.23 |